**Computed conformers (isolated molecules, atoms numbered as in the SMILES, hydrogens last, ±0.4 kJ/mol)**

**C(=N/c1ccccn1)/[C@]12SCC[C@@H]1CC[C@@H]1CCC[C@@H]12**

| conformer | shape | energy above the lowest (kJ/mol) |
| --- | --- | --- |
| 1 | C1-N2-C3-C4 111°; N2-C1-C9-S10 -18°; C1 on C9 axial; S10 on C9 equatorial; C12 on C13 equatorial; C17 on C16 axial; C19 on C20 equatorial | 0.00 |
| 2 | C1-N2-C3-C4 -104°; N2-C1-C9-S10 11° | 4.56 |
| 3 | C1-N2-C3-C4 119°; N2-C1-C9-S10 -24° | 5.70 |
| 4 | C1-N2-C3-C4 -97°; N2-C1-C9-S10 -1° | 6.56 |

**C(=N\c1ccccn1)/[C@]12SCC[C@H]1CC[C@H]1CCC[C@H]12**

| conformer | shape | energy above the lowest (kJ/mol) |
| --- | --- | --- |
| 1 | C1-N2-C3-C4 -150°; N2-C1-C9-S10 -119°; C1 on C9 axial; S10 on C9 equatorial; C12 on C13 axial; C17 on C16 equatorial; C19 on C20 axial | 0.00 |
| 2 | C1-N2-C3-C4 -149°; N2-C1-C9-S10 -111° | 0.42 |
| 3 | C1-N2-C3-C4 152°; N2-C1-C9-S10 104° | 2.41 |
| 4 | C1-N2-C3-C4 -154°; N2-C1-C9-S10 123° | 3.26 |
| 5 | C1-N2-C3-C4 151°; N2-C1-C9-S10 121°; C1 on C9 axial; S10 on C9 equatorial; C12 on C13 axial; C17 on C16 equatorial; C19 on C20 axial | 4.07 |